Computed isomers (gas phase, 298.15 K, ±2 kJ/mol):

**C7H9NO3Si**

isomer: enthalpy above the lowest of these (kJ/mol)
O=C(O)N([SiH3])Oc1ccccc1: 0.0
O=[N+]([O-])c1ccc(C[SiH2]O)cc1: 36.6
CO[SiH2]c1ccc([N+](=O)[O-])cc1: 108.7
O=[N+]([O-])c1ccc(CO[SiH3])cc1: 131.7

**C14H17N3O2S2**

CS(=O)(=O)[C@H]1CC[C@@H](/C=C\c2snc3ccncc23)NC1: 0.0
CS(=O)(=O)[C@H]1CC[C@H](/C=C/c2snc3ccncc23)NC1: 0.5
CS(=O)(=O)[C@H]1CC[C@H](/C=C\c2snc3ccncc23)NC1: 3.4
CS(=O)(=O)[C@H]1CC[C@@H](/C=C/c2snc3ccncc23)NC1: 7.8

**C10H14N2OS**

O=C(NCS)NCCc1ccccc1: 0.0
CSCNC(=O)NCc1ccccc1: 11.0
CS[C@H](N)C(=O)NCc1ccccc1: 26.6
CSCNC(=O)[C@H](N)c1ccccc1: 31.2
CSCN(C=O)Cc1ccc(N)cc1: 48.6
CSCC(=N)OCc1ccc(N)cc1: 85.2
C=C(C)[C@H](N)C(=O)NCc1cccs1: 92.4
C=CCCNC(=O)[C@H](N)c1cccs1: 101.4
CO/C(CS)=N/Cc1ccc(N)cc1: 116.7
CN(C)COC(=S)Cc1ccncc1: 154.3
C/N=C(\Cc1ccc(N)cc1)[S@](C)=O: 180.6
CN(C)CC(=S)OCc1ccncc1: 185.5